A relaxed molecule: calculated positions (Å); atoms in no particular order

atom  x (Å)   y (Å)   z (Å)
C1    0.184   1.655   -0.479
H2    1.110   3.465   -0.393
N3    1.122   2.529   -0.032
C4    -0.545  -1.994  0.306
O5    -0.666  1.959   -1.293
H6    -1.373  -0.423  -0.961
C7    -0.598  -0.655  -0.243
N8    -1.421  -2.839  -0.087
C9    0.278   0.290   0.113
H10   1.816   2.269   0.639
H11   1.062   0.080   0.831
H12   0.213   -2.278  1.030
F13   -1.184  -4.057  0.568

Bonds of each atom but hydrogen, with their lengths:
C1: N3 1.358, O5 1.216, C9 1.491
N3: C1 1.358, H2 1.003, H10 1.000
C4: C7 1.448, N8 1.279, H12 1.086
O5: C1 1.216
C7: C4 1.448, H6 1.082, C9 1.337
N8: C4 1.279, F13 1.403
C9: C1 1.491, C7 1.337, H11 1.084
F13: N8 1.403

Double bonds: C1=O5, C4=N8, C7=C9

SMILES: NC(=O)/C=C/C=N/F

Atoms in the order of the SMILES: N3, C1, O5, C9, C7, C4, N8, F13